**Computed geometry and vibrations (isolated molecules, Å, at the energy minimum)**

**O=[N+]([O-])c1ccc(C(F)F)cc1, C7H5F2NO2**

Vibrational wavenumbers, cm⁻¹: 24, 52, 81, 155, 227, 268, 297, 416, 435, 459, 489, 536, 583, 636, 669, 718, 760, 836, 856, 870, 913, 992, 1002, 1036, 1110, 1114, 1133, 1140, 1199, 1254, 1319, 1343, 1386, 1390, 1408, 1446, 1538, 1591, 1658, 1659, 3088, 3214, 3215, 3239, 3239
Zero-point energy: 72.9 kcal/mol
Entropy at 298.15 K (vibrations below 60 cm^-1 counted as 60): 415.9 J/(mol K)
Rotational constants (GHz): 2.816, 0.455, 0.397

17
O=[N+]([O-])c1ccc(C(F)F)cc1 C7H5F2NO2
N 1.4666 -2.3562 1.2010
C 0.7555 -1.2087 0.6183
H -0.5325 -1.0161 2.3120
H -0.8051 3.0766 -0.7598
C 1.1362 -0.7565 -0.6346
H 1.9369 -1.2502 -1.1612
F -2.5614 2.1720 -0.6311
F -1.2766 2.0734 -2.4000
C 0.4624 0.3283 -1.1787
H -1.7457 0.9298 1.3262
H 0.7321 0.6957 -2.1573
O 2.3681 -2.8539 0.5440
C -1.2703 2.1332 -1.0453
C -0.2700 -0.6231 1.3431
C -0.9360 0.4605 0.7880
C -0.5720 0.9332 -0.4701
O 1.1119 -2.7381 2.3056

**CO/N=C/C=C/S, C4H7NOS**

Vibrational wavenumbers, cm⁻¹: 70, 101, 111, 186, 230, 274, 296, 314, 368, 501, 583, 801, 812, 940, 941, 972, 982, 1105, 1185, 1190, 1217, 1262, 1311, 1366, 1468, 1491, 1518, 1616, 1663, 2704, 3040, 3116, 3122, 3155, 3173, 3182
Zero-point energy: 66.3 kcal/mol
Entropy at 298.15 K (vibrations below 60 cm^-1 counted as 60): 381.5 J/(mol K)
Rotational constants (GHz): 20.390, 0.593, 0.578

14
CO/N=C/C=C/S C4H7NOS
H -1.4788 1.0488 -0.6627
H -3.7727 0.8665 -1.4571
H 2.6221 1.3784 1.7253
C -2.3983 -0.8580 -0.7471
H 0.0330 -1.5534 0.1926
H -2.2834 -1.9205 -0.5702
O 1.9509 -0.3074 0.7270
H 3.8130 0.1072 1.3476
N 0.8203 0.3491 0.2494
C -1.3847 -0.0163 -0.4942
C 2.9563 0.6619 0.9764
S -3.9786 -0.4518 -1.3596
C -0.1191 -0.4914 0.0133
H 3.2199 1.1868 0.0594

**CO/N=C/C=C\S, C4H7NOS**

Vibrational wavenumbers, cm⁻¹: 68, 117, 151, 186, 244, 247, 407, 411, 494, 514, 707, 719, 758, 956, 960, 975, 1028, 1033, 1128, 1184, 1220, 1246, 1362, 1426, 1468, 1492, 1517, 1595, 1647, 2620, 3038, 3113, 3128, 3158, 3178, 3196
Zero-point energy: 66.8 kcal/mol
Entropy at 298.15 K (vibrations below 60 cm^-1 counted as 60): 374.3 J/(mol K)
Rotational constants (GHz): 3.915, 1.192, 0.919

14
CO/N=C/C=C\S C4H7NOS
C -0.4895 -2.5671 -0.6018
H 0.2278 -2.8662 0.1615
C 0.4880 1.9864 -0.0853
C 0.3449 0.7502 -0.8236
H 0.5541 0.7626 -1.8899
N -0.0200 -0.3588 -0.2832
O -0.0739 -1.3694 -1.2390
H -1.4743 -2.4417 -0.1536
C 0.2775 2.2142 1.2274
S -0.2261 1.1186 2.4698
H -0.3152 0.0379 1.6760
H -0.5312 -3.3163 -1.3864
H 0.4338 3.2155 1.6053
H 0.8041 2.8340 -0.6772

**O=COC(=O)[C@H]1CCS1, C5H6O3S**

Vibrational wavenumbers, cm⁻¹: 47, 78, 101, 110, 172, 218, 309, 370, 550, 565, 658, 700, 733, 789, 866, 908, 983, 1003, 1022, 1038, 1067, 1128, 1157, 1169, 1229, 1259, 1316, 1370, 1396, 1479, 1500, 1810, 1842, 3084, 3092, 3111, 3125, 3142, 3161
Zero-point energy: 68.1 kcal/mol
Entropy at 298.15 K (vibrations below 60 cm^-1 counted as 60): 399.9 J/(mol K)
Rotational constants (GHz): 3.251, 0.809, 0.720

15
O=COC(=O)[C@H]1CCS1 C5H6O3S
H 1.0974 0.3299 -1.4947
O 1.5707 -3.8873 0.3125
H -0.3981 2.2507 -1.4658
H -0.1604 -3.0513 0.9850
C -0.6579 1.5126 -0.7116
H -1.1131 1.6592 1.4425
H -1.6544 1.1225 -0.9044
C -0.0596 -0.8968 -0.1833
C 0.4348 0.4395 -0.6412
C 0.7650 -3.0208 0.4084
S 1.2171 1.2774 0.8031
C -0.4370 2.0747 0.7011
O 0.9611 -1.8162 -0.2361
H -0.3982 3.1555 0.7867
O -1.1675 -1.1497 0.1978

**N#CC[C@H]1C=CCC[C@@H]1c1ccco1, C12H13NO**

Vibrational wavenumbers, cm⁻¹: 37, 44, 81, 91, 105, 159, 239, 261, 308, 322, 371, 403, 422, 467, 505, 610, 634, 696, 702, 722, 748, 793, 823, 831, 879, 882, 895, 900, 929, 946, 960, 989, 1018, 1029, 1060, 1076, 1098, 1110, 1115, 1181, 1184, 1214, 1217, 1253, 1262, 1273, 1297, 1310, 1323, 1366, 1381, 1382, 1399, 1421, 1432, 1474, 1484, 1501, 1553, 1643, 1705, 2295, 3022, 3023, 3035, 3045, 3061, 3068, 3095, 3108, 3145, 3173, 3256, 3267, 3292
Zero-point energy: 140.7 kcal/mol
Entropy at 298.15 K (vibrations below 60 cm^-1 counted as 60): 462.4 J/(mol K)
Rotational constants (GHz): 1.009, 0.566, 0.434

27
N#CC[C@H]1C=CCC[C@@H]1c1ccco1 C12H13NO
C -0.8525 0.3248 2.6156
C 1.1722 2.2518 -2.3677
H -0.0572 -0.1302 3.2136
C 0.2074 0.1244 0.3478
H 0.7935 3.0303 -3.0030
H -2.5922 -1.9282 0.6241
C 0.9696 0.8079 -0.7295
H -0.0208 -1.3401 -2.0127
H 3.2259 1.7941 -2.8985
C 0.2593 -2.7510 -0.5125
C -1.7964 -0.7462 2.1558
C -0.2540 1.0905 1.4419
H 2.9694 -0.0236 -0.8505
C -1.0063 -0.6282 -0.2165
C 2.2305 0.6698 -1.2122
H 0.5861 1.7020 1.7716
C -1.8751 -1.1594 0.8905
H -1.0006 1.7663 1.0189
O 0.3058 1.7743 -1.4312
C -0.5822 -1.7522 -1.1739
H 0.8847 -0.6089 0.7969
H -2.4407 -1.2005 2.8985
H -1.5872 0.0751 -0.8219
N 0.9368 -3.5152 0.0298
C 2.3633 1.6155 -2.2823
H -1.3767 1.0114 3.2827
H -1.4627 -2.2542 -1.5751